**Conformers (calculated, isolated molecules, atoms numbered as in the SMILES, hydrogens last, ±0.4 kJ/mol)**

CO[C@H](Br)C[C@@H]1CCNCCC[C@@H]1S(=O)(=O)Nc1ccccc1

conformer: shape | energy above the lowest (kJ/mol)
- 1: C1-O2-C3-Br4 -71°; O2-C3-C5-C6 61°; C3-C5-C6-C7 -73°; C12-C13-S14-O15 -66°; C13-S14-N17-C18 -51° | 0.0
- 2: C1-O2-C3-Br4 -69°; O2-C3-C5-C6 -65°; C3-C5-C6-C7 -86°; C12-C13-S14-O15 -59°; C13-S14-N17-C18 -54° | 7.2
- 3: C1-O2-C3-Br4 -69°; O2-C3-C5-C6 61°; C3-C5-C6-C7 -81°; C12-C13-S14-O15 173°; C13-S14-N17-C18 56° | 15.8
- 4: C1-O2-C3-Br4 -69°; O2-C3-C5-C6 61°; C3-C5-C6-C7 -72°; C12-C13-S14-O15 -70°; C13-S14-N17-C18 -93° | 20.9
- 5: C1-O2-C3-Br4 -69°; O2-C3-C5-C6 72°; C3-C5-C6-C7 -64°; C12-C13-S14-O15 -56°; C13-S14-N17-C18 -76° | 21.7

CO/C(C#Cc1noc(C#N)n1)=C/[C@H](Br)c1nnc[nH]1

- 1: C1-O2-C3-C4 -179°; C3-C13-C14-Br15 -97°; C13-C14-C16-N17 -7° | 0.0
- 2: C1-O2-C3-C4 179°; C3-C13-C14-Br15 79°; C13-C14-C16-N17 -50° | 7.1
- 3: C1-O2-C3-C4 -180°; C3-C13-C14-Br15 -106°; C13-C14-C16-N17 -93° | 8.6
- 4: C1-O2-C3-C4 179°; C3-C13-C14-Br15 130°; C13-C14-C16-N17 -97° | 8.6
- 5: C1-O2-C3-C4 -30°; C3-C13-C14-Br15 -100°; C13-C14-C16-N17 -14° | 9.7